Calculated deprotonation enthalpies (isolated molecules, 298.15 K, ±0.5 kcal/mol)

CC(=O)OC1CCC(=O)CC1:

{"ion_formed": "CC(=O)OC1C[CH-]C(=O)CC1", "atom": "C", "deprotonation_enthalpy_kcal_per_mol": 363.5}
{"ion_formed": "[CH2-]C(=O)OC1CCC(=O)CC1", "atom": "C", "deprotonation_enthalpy_kcal_per_mol": 364.0}

Sc1cnc(Cc2ccccc2)nc1:

{"ion_formed": "[S-]c1cnc(Cc2ccccc2)nc1", "atom": "S", "deprotonation_enthalpy_kcal_per_mol": 328.2}

C=C(C)C1CC(=O)NC1=O:

{"ion_formed": "C=C(C)C1CC(=O)[N-]C1=O", "atom": "N", "deprotonation_enthalpy_kcal_per_mol": 340.2}
{"ion_formed": "C=C(C)[C-]1CC(=O)NC1=O", "atom": "C", "deprotonation_enthalpy_kcal_per_mol": 347.2}
{"ion_formed": "C=C(C)C1[CH-]C(=O)NC1=O", "atom": "C", "deprotonation_enthalpy_kcal_per_mol": 356.0}